**Calculated conformers (gas phase, atoms numbered as in the SMILES, hydrogens last, ±0.004 eV)**

FC(F)(F)OCS:

conformer  shape                                                   relative energy (eV)
1          F1-C2-O5-C6 -175°; C2-O5-C6-S7 97°; O5-C6-S7-H10 -79°   0.000
2          F1-C2-O5-C6 59°; C2-O5-C6-S7 175°; O5-C6-S7-H10 75°     0.019
3          F1-C2-O5-C6 -60°; C2-O5-C6-S7 -179°; O5-C6-S7-H10 180°  0.158

FCCS:

conformer  shape                                 relative energy (eV)
1          F1-C2-C3-S4 -65°; C2-C3-S4-H9 57°     0.000
2          F1-C2-C3-S4 64°; C2-C3-S4-H9 73°      0.069
3          F1-C2-C3-S4 -180°; C2-C3-S4-H9 -179°  0.077